Conformers (computed, gas phase, atoms numbered as in the SMILES, hydrogens last, ±0.004 eV)

NC(=O)[C@@H]1C[C@H](C(=O)O)CO1:

{"conformer": "1", "shape": "H12-N1-C2-O3 11°; N1-C2-C4-C5 140°; C5-C6-C7-O8 -106°; C6-C7-O9-H18 -176°", "delta_e_ev": 0.000}
{"conformer": "2", "shape": "H12-N1-C2-O3 11°; N1-C2-C4-C5 125°; C5-C6-C7-O8 -14°; C6-C7-O9-H18 178°", "delta_e_ev": 0.019}
{"conformer": "3", "shape": "H12-N1-C2-O3 -5°; N1-C2-C4-C5 114°; C5-C6-C7-O8 -82°; C6-C7-O9-H18 -177°", "delta_e_ev": 0.028}
{"conformer": "4", "shape": "H12-N1-C2-O3 -173°; N1-C2-C4-C5 116°; C5-C6-C7-O8 -51°; C6-C7-O9-H18 179°", "delta_e_ev": 0.032}

NC(=O)[C@@H]1C[C@@H](Cc2ccccc2)CO1:

{"conformer": "1", "shape": "H16-N1-C2-O3 -5°; N1-C2-C4-C5 123°; C5-C6-C7-C8 178°; C6-C7-C8-C9 75°", "delta_e_ev": 0.000}
{"conformer": "2", "shape": "H16-N1-C2-O3 -173°; N1-C2-C4-C5 122°; C5-C6-C7-C8 -64°; C6-C7-C8-C9 96°", "delta_e_ev": 0.017}
{"conformer": "3", "shape": "H16-N1-C2-O3 -8°; N1-C2-C4-C5 120°; C5-C6-C7-C8 -63°; C6-C7-C8-C9 101°", "delta_e_ev": 0.018}
{"conformer": "4", "shape": "H16-N1-C2-O3 -7°; N1-C2-C4-C5 113°; C5-C6-C7-C8 -65°; C6-C7-C8-C9 -76°", "delta_e_ev": 0.027}

NC(=O)[C@@H]1C[C@@H](Cl)CO1:

{"conformer": "1", "shape": "H10-N1-C2-O3 -7°; N1-C2-C4-C5 118°", "delta_e_ev": 0.000}
{"conformer": "2", "shape": "H10-N1-C2-O3 -6°; N1-C2-C4-C5 122°", "delta_e_ev": 0.015}

17
NC(=O)[C@@H]1C[C@@H](Cl)CO1 conformer 1, 0.000 eV
N -0.9872 2.1145 0.9485
C -0.5866 1.7653 -0.2931
O -0.9920 2.2772 -1.3192
C 0.4144 0.6246 -0.3490
C -0.1541 -0.5709 -1.1209
C 0.4355 -1.7539 -0.3737
Cl 2.1069 -2.0774 -0.9268
C 0.4385 -1.2389 1.0507
O 0.7629 0.1436 0.9522
H -1.5886 2.9108 1.0509
H -0.5205 1.7135 1.7410
H 1.3178 1.0049 -0.8269
H 0.1035 -0.5497 -2.1738
H -1.2409 -0.5976 -1.0288
H -0.1196 -2.6776 -0.4977
H 1.1724 -1.7215 1.6894
H -0.5625 -1.3667 1.4773

17
NC(=O)[C@@H]1C[C@@H](Cl)CO1 conformer 2, 0.015 eV
N 0.1378 0.2890 -2.3765
C 0.3145 -0.7895 -1.5844
O 0.0878 -1.9362 -1.9205
C 0.8326 -0.4853 -0.1817
C -0.1170 -1.0135 0.8919
C -0.9586 0.2204 1.1660
Cl -1.7921 0.1897 2.7319
C 0.0820 1.3232 1.0943
O 0.9505 0.9275 0.0334
H -0.1097 0.1430 -3.3373
H 0.4292 1.1902 -2.0464
H 1.8206 -0.9396 -0.1089
H 0.4321 -1.2811 1.7932
H -0.6835 -1.8721 0.5447
H -1.7240 0.3553 0.4053
H 0.6312 1.3792 2.0368
H -0.3333 2.2998 0.8581

NC(=O)[C@@H]1C[C@H](Cl)CO1:

{"conformer": "1", "shape": "H10-N1-C2-O3 9°; N1-C2-C4-C5 129°", "delta_e_ev": 0.000}
{"conformer": "2", "shape": "H10-N1-C2-O3 -5°; N1-C2-C4-C5 119°", "delta_e_ev": 0.039}
{"conformer": "3", "shape": "H10-N1-C2-O3 171°; N1-C2-C4-C5 -74°", "delta_e_ev": 0.268}

17
NC(=O)[C@@H]1C[C@H](Cl)CO1 conformer 1, 0.000 eV
N 0.3020 1.7187 -1.7165
C 1.1321 0.8591 -1.0926
O 2.1672 0.4284 -1.5652
C 0.7333 0.4872 0.3317
C 0.7138 -1.0296 0.5491
C -0.7695 -1.3567 0.5023
Cl -1.3257 -1.5367 -1.1910
C -1.3715 -0.1137 1.1226
O -0.5765 0.9670 0.6509
H 0.4772 1.9281 -2.6818
H -0.5968 1.9019 -1.3102
H 1.4613 0.9693 0.9860
H 1.3064 -1.5534 -0.1940
H 1.0911 -1.2738 1.5419
H -1.0388 -2.2720 1.0183
H -2.4040 0.0630 0.8355
H -1.3015 -0.1868 2.2130

17
NC(=O)[C@@H]1C[C@H](Cl)CO1 conformer 2, 0.039 eV
N 1.7447 0.9583 -1.4975
C 0.8094 0.0054 -1.6947
O 0.3312 -0.2838 -2.7748
C 0.3431 -0.7069 -0.4357
C -1.1605 -0.5058 -0.2031
C -1.2235 -0.3626 1.3082
Cl -2.6572 0.5136 1.8808
C 0.0616 0.3885 1.5973
O 1.0136 -0.2342 0.7421
H 2.1318 1.4260 -2.2958
H 2.1534 1.0617 -0.5874
H 0.5904 -1.7615 -0.5569
H -1.7557 -1.3268 -0.5887
H -1.5022 0.4173 -0.6698
H -1.2244 -1.3286 1.8064
H 0.4093 0.2934 2.6220
H -0.0651 1.4462 1.3478

17
NC(=O)[C@@H]1C[C@H](Cl)CO1 conformer 3, 0.268 eV
N 0.5083 2.2459 1.0610
C 0.6569 0.8927 1.0866
O 0.6117 0.2440 2.1083
C 0.8475 0.2601 -0.2954
C -0.4571 0.2121 -1.0994
C -1.0756 -1.1198 -0.6632
Cl -2.4692 -0.8852 0.4338
C 0.0744 -1.8556 0.0481
O 1.2452 -1.0838 -0.2037
H 0.6818 2.7817 0.2329
H 0.4156 2.7257 1.9375
H 1.6365 0.7995 -0.8204
H -0.2143 0.1665 -2.1595
H -1.1225 1.0527 -0.9221
H -1.4667 -1.6781 -1.5060
H 0.2471 -2.8496 -0.3558
H -0.1193 -1.9088 1.1173

NC(=O)[C@@H]1C[C@@H](O)CO1:

{"conformer": "1", "shape": "H10-N1-C2-O3 -5°; N1-C2-C4-C5 127°; C5-C6-O7-H16 66°", "delta_e_ev": 0.000}
{"conformer": "2", "shape": "H10-N1-C2-O3 -172°; N1-C2-C4-C5 112°; C5-C6-O7-H16 172°", "delta_e_ev": 0.021}
{"conformer": "3", "shape": "H10-N1-C2-O3 -6°; N1-C2-C4-C5 125°; C5-C6-O7-H16 -73°", "delta_e_ev": 0.047}
{"conformer": "4", "shape": "H10-N1-C2-O3 -174°; N1-C2-C4-C5 122°; C5-C6-O7-H16 53°", "delta_e_ev": 0.072}

18
NC(=O)[C@@H]1C[C@@H](O)CO1 conformer 1, 0.000 eV
N 2.1202 1.0153 -1.0487
C 1.3731 -0.0710 -1.3450
O 1.3030 -0.5752 -2.4494
C 0.5919 -0.6523 -0.1729
C -0.9055 -0.8049 -0.5051
C -1.5961 -0.1016 0.6643
O -1.8719 -0.9804 1.7401
C -0.5478 0.9220 1.0502
O 0.6708 0.1745 0.9942
H 2.7190 1.3930 -1.7590
H 2.1951 1.3156 -0.0944
H 1.0608 -1.6045 0.0724
H -1.2172 -1.8423 -0.5748
H -1.1318 -0.3158 -1.4506
H -2.5462 0.3453 0.3834
H -1.0288 -1.2706 2.0996
H -0.6639 1.3022 2.0609
H -0.5247 1.7508 0.3348

18
NC(=O)[C@@H]1C[C@@H](O)CO1 conformer 2, 0.021 eV
N 0.4219 1.4271 2.2583
C -0.2315 1.7267 1.1139
O -1.0612 2.6101 1.0072
C 0.1019 0.8387 -0.0689
C -1.0822 -0.0379 -0.4714
C -0.3831 -1.2230 -1.1080
O -0.0215 -0.8299 -2.4225
C 0.8259 -1.3783 -0.2005
O 1.1714 -0.0629 0.2321
H 1.1754 0.7657 2.2268
H 0.2914 2.0250 3.0528
H 0.3995 1.4855 -0.8949
H -1.7604 0.4627 -1.1543
H -1.6328 -0.3590 0.4131
H -1.0010 -2.1233 -1.1236
H 0.5254 -1.5156 -2.8100
H 0.5771 -1.9995 0.6646
H 1.6837 -1.8121 -0.7146

18
NC(=O)[C@@H]1C[C@@H](O)CO1 conformer 3, 0.047 eV
N 1.3110 0.0779 2.1296
C 0.1830 0.7084 1.7377
O -0.7458 0.9783 2.4762
C 0.1390 1.0810 0.2568
C -1.0990 0.5191 -0.4239
C -0.5958 -0.8435 -0.8832
O -1.2775 -1.3978 -1.9890
C 0.8274 -0.5162 -1.3046
O 1.2610 0.5472 -0.4524
H 1.4471 -0.1042 3.1063
H 2.0599 -0.0309 1.4709
H 0.1829 2.1687 0.2081
H -1.9482 0.4837 0.2534
H -1.3520 1.1101 -1.3036
H -0.5884 -1.5446 -0.0433
H -2.1393 -1.6983 -1.6966
H 0.8213 -0.1851 -2.3449
H 1.5135 -1.3536 -1.1974

18
NC(=O)[C@@H]1C[C@@H](O)CO1 conformer 4, 0.072 eV
N 0.1027 -0.0577 2.5317
C 0.1590 -1.0512 1.6195
O 0.7822 -2.0856 1.7643
C -0.6349 -0.7981 0.3402
C 0.2596 -0.8550 -0.8906
C 0.6413 0.6092 -1.0686
O 1.1253 0.9654 -2.3419
C -0.6584 1.3043 -0.6813
O -1.2369 0.5037 0.3476
H -0.5064 0.7215 2.3637
H 0.5231 -0.2045 3.4302
H -1.4243 -1.5490 0.3142
H -0.3148 -1.1826 -1.7598
H 1.1037 -1.5233 -0.7504
H 1.4315 0.8789 -0.3685
H 0.4921 0.6684 -2.9999
H -0.5181 2.3140 -0.3020
H -1.3269 1.3415 -1.5483

NC(=O)[C@@H]1C[C@@H]([N+](=O)[O-])CO1:

{"conformer": "1", "shape": "H12-N1-C2-O3 -6°; N1-C2-C4-C5 129°; C5-C6-N7-O8 7°", "delta_e_ev": 0.000}
{"conformer": "2", "shape": "H12-N1-C2-O3 -177°; N1-C2-C4-C5 141°; C5-C6-N7-O8 76°", "delta_e_ev": 0.051}
{"conformer": "3", "shape": "H12-N1-C2-O3 -7°; N1-C2-C4-C5 126°; C5-C6-N7-O8 54°", "delta_e_ev": 0.058}
{"conformer": "4", "shape": "H12-N1-C2-O3 -7°; N1-C2-C4-C5 128°; C5-C6-N7-O8 55°", "delta_e_ev": 0.059}

19
NC(=O)[C@@H]1C[C@@H]([N+](=O)[O-])CO1 conformer 1, 0.000 eV
N 2.3755 -0.4469 1.4406
C 2.0036 -0.7074 0.1686
O 2.7745 -0.8376 -0.7622
C 0.5010 -0.8334 -0.0474
C 0.0254 0.0491 -1.2160
C -1.1423 0.8129 -0.6252
N -2.4475 0.0704 -0.7754
O -2.4321 -1.0661 -1.2146
O -3.4443 0.6759 -0.4133
C -0.7960 0.8453 0.8532
O -0.2494 -0.4389 1.1060
H 3.3535 -0.4408 1.6637
H 1.6814 -0.4353 2.1645
H 0.2838 -1.8850 -0.2274
H -0.2572 -0.5339 -2.0846
H 0.8058 0.7492 -1.5076
H -1.3240 1.7944 -1.0506
H -1.6547 0.9941 1.5009
H -0.0573 1.6342 1.0268

19
NC(=O)[C@@H]1C[C@@H]([N+](=O)[O-])CO1 conformer 2, 0.051 eV
N 0.4908 2.6112 -0.7211
C 0.1649 1.9677 0.4213
O 0.5795 2.2734 1.5224
C -0.8176 0.8075 0.2294
C -0.4759 -0.3836 1.1167
C 0.4282 -1.2349 0.2110
N -0.0452 -2.6576 0.2331
O -1.0418 -2.9334 -0.4144
O 0.5848 -3.4369 0.9303
C 0.2828 -0.6029 -1.1751
O -0.8088 0.3062 -1.0970
H 0.0681 2.3339 -1.5875
H 1.0521 3.4406 -0.6657
H -1.8156 1.1968 0.4263
H -1.3826 -0.9370 1.3489
H 0.0156 -0.0783 2.0346
H 1.4555 -1.2786 0.5535
H 1.2032 -0.0649 -1.4159
H 0.0620 -1.3292 -1.9507

19
NC(=O)[C@@H]1C[C@@H]([N+](=O)[O-])CO1 conformer 3, 0.058 eV
N 2.5537 0.7784 -0.2447
C 1.6129 1.1138 0.6642
O 1.8306 1.3041 1.8449
C 0.1951 1.2405 0.1071
C -0.7813 0.3635 0.8775
C -0.6664 -0.9376 0.0994
N -1.8728 -1.8085 0.2567
O -2.9601 -1.3150 0.0028
O -1.6853 -2.9581 0.6211
C -0.5272 -0.4495 -1.3412
O 0.1195 0.8206 -1.2551
H 3.5158 0.7826 0.0393
H 2.3045 0.7410 -1.2158
H -0.0745 2.2945 0.1601
H -1.7951 0.7462 0.7812
H -0.5078 0.2756 1.9245
H 0.1726 -1.5465 0.4195
H -1.5130 -0.3292 -1.7903
H 0.0787 -1.1162 -1.9514

19
NC(=O)[C@@H]1C[C@@H]([N+](=O)[O-])CO1 conformer 4, 0.059 eV
N 2.2727 1.4010 0.1058
C 1.8439 0.3378 0.8205
O 2.5528 -0.5809 1.1823
C 0.3531 0.3538 1.1611
C -0.3215 -0.9453 0.7525
C -0.6657 -0.6418 -0.6982
N -1.8277 -1.4518 -1.1844
O -2.8678 -1.3814 -0.5498
O -1.6550 -2.1254 -2.1876
C -1.0085 0.8495 -0.6701
O -0.3452 1.3886 0.4754
H 3.2571 1.5003 -0.0608
H 1.6431 2.1627 -0.0666
H 0.2716 0.5408 2.2309
H 0.3341 -1.8020 0.8737
H -1.2417 -1.0849 1.3158
H 0.1469 -0.8738 -1.3782
H -0.6601 1.3621 -1.5652
H -2.0822 0.9908 -0.5571